Calculated acidities (gas phase, 298.15 K, machine-learned potential, ±3 kJ/mol):

CC(=O)Oc1cc(CO)nc(C2CC2)c1

ion formed	atom	deprotonation enthalpy (kJ/mol)
[CH2-]C(=O)Oc1cc(CO)nc(C2CC2)c1	C	1475.1
CC(=O)Oc1cc(C[O-])nc(C2CC2)c1	O	1537.5

CC(=O)NC1CC(=O)N(Cc2ccccc2)C1

ion formed	atom	deprotonation enthalpy (kJ/mol)
CC(=O)[N-]C1CC(=O)N(Cc2ccccc2)C1	N	1459.7
CC(=O)NC1[CH-]C(=O)N(Cc2ccccc2)C1	C	1507.7
[CH2-]C(=O)NC1CC(=O)N(Cc2ccccc2)C1	C	1542.6